Computed reaction enthalpies from bond strengths (isolated molecules, 298.15 K, bond dissociation enthalpies in kJ/mol, machine-learned potential, ±2 kJ/mol)

CCC=NCC(=O)OC + N (ammonia) → CCC=NCC(N)=O + CO (methanol)
Broken: C-O in CCC=NCC(=O)OC 417.8, N-H in N (ammonia) 448.6
Formed: C-N in CCC=NCC(N)=O 428.0, O-H in CO (methanol) 438.1
ΔH = 866.4 - 866.1 = 0.3 kJ/mol

CC(=O)C1NC(=O)C1CC#N + [H][H] (hydrogen) → N#CCC1C(=O)NC1C=O + C (methane)
Broken: C-C in CC(=O)C1NC(=O)C1CC#N 366.7, H-H in [H][H] (hydrogen) 435.4
Formed: C-H in N#CCC1C(=O)NC1C=O 377.9, C-H in C (methane) 438.0
ΔH = 802.1 - 815.9 = -13.8 kJ/mol

CC(CCc1ccccc1)C[Si](C)(C)C + S (hydrogen sulfide) → SCc1ccccc1 + CC(C)C[Si](C)(C)C
Broken: C-C in CC(CCc1ccccc1)C[Si](C)(C)C 326.6, S-H in S (hydrogen sulfide) 380.5
Formed: C-S in SCc1ccccc1 260.7, C-H in CC(C)C[Si](C)(C)C 424.4
ΔH = 707.1 - 685.1 = 22.0 kJ/mol